Reaction enthalpies from bond strengths (computed, isolated molecules, 298.15 K, bond dissociation enthalpies in kcal/mol, ±0.7 kcal/mol):

CC(=O)Oc1ccc2cccc(C(C)C)c2c1 + ClCl -> CC(C)Cl + CC(=O)Oc1ccc2cccc(Cl)c2c1; broken C-C in CC(=O)Oc1ccc2cccc(C(C)C)c2c1 100.2, Cl-Cl in ClCl 57.8; formed C-Cl in CC(C)Cl 85.3, C-Cl in CC(=O)Oc1ccc2cccc(Cl)c2c1 97.3; ΔH 158.0 - 182.6 = -24.6 kcal/mol

CC(=O)Oc1ccc2cccc(N(C)C)c2c1 + CCl -> C + CN(C)c1cccc2ccc(OC(=O)CCl)cc12; broken H-C in CC(=O)Oc1ccc2cccc(N(C)C)c2c1 98.4, C-Cl in CCl 83.6; formed H-C in C 104.7, C-Cl in CN(C)c1cccc2ccc(OC(=O)CCl)cc12 76.1; ΔH 182.0 - 180.8 = 1.2 kcal/mol